Computed conformers (isolated molecules, atoms numbered as in the SMILES, hydrogens last, from a machine-learned potential, ±0.1 kcal/mol)

C[C@@H]1OS[C@@H](N(C)[C@@]23CCNC[C@@H]2c2nonc2C3)[C@@H]1N(C)C:

conformer	shape	relative energy (kcal/mol)
1	S4-C5-N6-C7 79°; C5-N6-C8-C9 -55°; C5-C20-N21-C22 156°; N6 on C8 equatorial; C19 on C8 axial; C14 on C13 equatorial	0.00
2	S4-C5-N6-C7 73°; C5-N6-C8-C9 -87°; C5-C20-N21-C22 -51°; N6 on C8 equatorial; C19 on C8 axial; C14 on C13 equatorial	0.78
3	S4-C5-N6-C7 63°; C5-N6-C8-C9 -39°; C5-C20-N21-C22 178°	1.30
4	S4-C5-N6-C7 44°; C5-N6-C8-C9 60°; C5-C20-N21-C22 88°	1.33
5	S4-C5-N6-C7 90°; C5-N6-C8-C9 171°; C5-C20-N21-C22 -46°	2.54

C[C@@H]1OS[C@H](N(C)[C@@]23CCNC[C@@H]2c2nonc2C3)[C@@H]1N(C)C:

conformer	shape	relative energy (kcal/mol)
1	S4-C5-N6-C7 -36°; C5-N6-C8-C9 -59°; C5-C20-N21-C22 -70°; N6 on C8 equatorial; C19 on C8 axial; C14 on C13 equatorial	0.00
2	S4-C5-N6-C7 -33°; C5-N6-C8-C9 -58°; C5-C20-N21-C22 148°; N6 on C8 equatorial; C19 on C8 axial; C14 on C13 equatorial	2.03
3	S4-C5-N6-C7 -48°; C5-N6-C8-C9 169°; C5-C20-N21-C22 -61°; N6 on C8 equatorial; C19 on C8 axial; C14 on C13 equatorial	3.38
4	S4-C5-N6-C7 -67°; C5-N6-C8-C9 54°; C5-C20-N21-C22 -80°; N6 on C8 equatorial; C19 on C8 axial; C14 on C13 equatorial	3.39

C[C@@H]1OS[C@H](N(C)[C@@]23CCNC[C@@H]2c2nonc2C3)[C@H]1N(C)C:

conformer	shape	relative energy (kcal/mol)
1	S4-C5-N6-C7 -60°; C5-N6-C8-C9 35°; C5-C20-N21-C22 48°; N6 on C8 axial; C19 on C8 equatorial; C14 on C13 axial	0.00
2	S4-C5-N6-C7 -48°; C5-N6-C8-C9 177°; C5-C20-N21-C22 48°	1.20
3	S4-C5-N6-C7 -53°; C5-N6-C8-C9 43°; C5-C20-N21-C22 171°	3.84
4	S4-C5-N6-C7 -65°; C5-N6-C8-C9 57°; C5-C20-N21-C22 -164°; N6 on C8 axial; C19 on C8 equatorial; C14 on C13 axial	4.36
5	S4-C5-N6-C7 -62°; C5-N6-C8-C9 42°; C5-C20-N21-C22 -66°	4.97

C[C@@H]1Oc2ccccc2[C@H](/C=C(/C[C@@H](O)NO)c2cnco2)O1:

conformer	shape	relative energy (kcal/mol)
1	C9-C10-C11-C12 101°; C11-C12-C13-C14 113°; C12-C13-C14-O15 -168°; C13-C14-O15-H37 66°; C13-C14-N16-O17 -65°	0.00
2	C9-C10-C11-C12 106°; C11-C12-C13-C14 -76°; C12-C13-C14-O15 174°; C13-C14-O15-H37 75°; C13-C14-N16-O17 -73°	1.32
3	C9-C10-C11-C12 93°; C11-C12-C13-C14 85°; C12-C13-C14-O15 61°; C13-C14-O15-H37 178°; C13-C14-N16-O17 -176°	1.73
4	C9-C10-C11-C12 101°; C11-C12-C13-C14 87°; C12-C13-C14-O15 49°; C13-C14-O15-H37 64°; C13-C14-N16-O17 -72°	2.33
5	C9-C10-C11-C12 95°; C11-C12-C13-C14 -81°; C12-C13-C14-O15 176°; C13-C14-O15-H37 177°; C13-C14-N16-O17 -176°	2.60

C[C@@H]1Oc2ccccc2[C@H](/C=C(/C[C@H](O)NO)c2cnco2)O1:

conformer	shape	relative energy (kcal/mol)
1	C9-C10-C11-C12 102°; C11-C12-C13-C14 98°; C12-C13-C14-O15 -173°; C13-C14-O15-H37 -177°; C13-C14-N16-O17 174°	0.00
2	C9-C10-C11-C12 146°; C11-C12-C13-C14 96°; C12-C13-C14-O15 -61°; C13-C14-O15-H37 -175°; C13-C14-N16-O17 175°	0.61
3	C9-C10-C11-C12 97°; C11-C12-C13-C14 102°; C12-C13-C14-O15 72°; C13-C14-O15-H37 -80°; C13-C14-N16-O17 83°	1.08

C[C@@H]1Oc2nn[nH]c2[C@@H]1P(C)C:

conformer	shape	relative energy (kcal/mol)
1	C8-C9-P10-C11 -38°	0.00
2	C8-C9-P10-C11 169°	2.34
3	C8-C9-P10-C11 -66°	3.14